**Reaction thermochemistry, calculated (isolated molecules, 298.15 K, ±3 kJ/mol)**

reaction: ΔH (kJ/mol)
CC(C)C1CCC=C1N + water (O) -> CC(C)C1CCC(O)C1N: -20.9